Enthalpies of homolysis, computed (isolated molecules, 298.15 K, ±0.02 eV)

**CC(C=O)CCS**

bond: radicals formed, enthalpy of homolysis (eV)
C-S: [CH2]CC(C)C=O + [SH], 3.273
C-C: C[CH]C=O + [CH2]CS, 3.386
C-C: [CH3] + O=C[CH]CCS, 3.489
C-C: C[CH]CCS + [CH]=O, 3.578
C-C: [CH2]C(C)C=O + [CH2]S, 3.637
S-H: CC(C=O)CC[S] + [H], 3.762
C-H: C[C](C=O)CCS + [H], 3.764
C-H: CC([C]=O)CCS + [H], 3.882
C-H: CC(C=O)C[CH]S + [H], 4.071
C-H: CC([CH]CS)C=O + [H], 4.283
C-H: [CH2]C(C=O)CCS + [H], 4.409

**N=CC=Cc1ccc(C(F)(F)F)cc1**

N-H: [N]=CC=Cc1ccc(C(F)(F)F)cc1 + [H], 3.974
C-H: N=[C]C=Cc1ccc(C(F)(F)F)cc1 + [H], 4.206
C-C: [CH]=N + [CH]=Cc1ccc(C(F)(F)F)cc1, 4.512
C-H: N=CC=[C]c1ccc(C(F)(F)F)cc1 + [H], 4.552
C-C: N=CC=Cc1cc[c]cc1 + F[C](F)F, 4.792
C-H: N=C[C]=Cc1ccc(C(F)(F)F)cc1 + [H], 4.838
C-H: N=CC=Cc1[c]cc(C(F)(F)F)cc1 + [H], 4.900
C-H: N=CC=Cc1c[c]c(C(F)(F)F)cc1 + [H], 4.955
C-F: N=CC=Cc1ccc([C](F)F)cc1 + [F], 5.057
C-C: [CH]=CC=N + FC(F)(F)c1cc[c]cc1, 5.123

**CCOc1ncnnc1C(N)=O**

C-O: [CH2]C + NC(=O)c1nncnc1[O], 3.340
C-C: [CH3] + [CH2]Oc1ncnnc1C(N)=O, 3.946
C-C: CCOc1[c]nncn1 + N[C]=O, 4.145
C-H: C[CH]Oc1ncnnc1C(N)=O + [H], 4.245
C-N: CCOc1ncnnc1[C]=O + [NH2], 4.456
C-H: [CH2]COc1ncnnc1C(N)=O + [H], 4.478
C-O: CC[O] + NC(=O)c1[c]ncnn1, 4.518
C-H: CCOc1n[c]nnc1C(N)=O + [H], 4.769
N-H: CCOc1ncnnc1C([NH])=O + [H], 5.030

**O=P(O)(O)CC1CC1**

C-P: O=[P](O)O + [CH2]C1CC1, 3.886
C-H: O=P(O)(O)[CH]C1CC1 + [H], 4.175
C-C: [CH2]P(=O)(O)O + [CH]1CC1, 4.300
C-H: O=P(O)(O)C[C]1CC1 + [H], 4.612
C-H: O=P(O)(O)CC1[CH]C1 + [H], 4.724
O-H: [O]P(=O)(O)CC1CC1 + [H], 4.981
O-P: O=[P](O)CC1CC1 + [OH], 5.255

**O=S(=O)(CF)NCS**

C-S: [CH2]NS(=O)(=O)CF + [SH], 3.043
C-S: O=[S](=O)NCS + [CH2]F, 3.101
N-S: O=[S](=O)CF + [NH]CS, 3.272
C-N: [NH]S(=O)(=O)CF + [CH2]S, 3.717
S-H: O=S(=O)(CF)NC[S] + [H], 3.837
C-H: O=S(=O)(CF)N[CH]S + [H], 4.050
C-H: O=S(=O)([CH]F)NCS + [H], 4.383
N-H: O=S(=O)(CF)[N]CS + [H], 4.430
C-F: [CH2]S(=O)(=O)NCS + [F], 4.719

**c1nc2c(o1)NCCC2**

N-H: c1nc2c(o1)[N]CCC2 + [H], 3.364
C-H: [CH]1CCNc2ocnc21 + [H], 3.801
C-H: [CH]1CCc2ncoc2N1 + [H], 4.024
C-H: [CH]1CNc2ocnc2C1 + [H], 4.343
C-H: [c]1nc2c(o1)NCCC2 + [H], 5.147

**CCc1cscc1Cc1ccccc1**

C-C: [CH3] + [CH2]c1cscc1Cc1ccccc1, 3.387
C-H: CCc1cscc1[CH]c1ccccc1 + [H], 3.595
C-H: C[CH]c1cscc1Cc1ccccc1 + [H], 3.795
C-C: [CH2]c1cscc1CC + [c]1ccccc1, 3.962
C-C: CCc1[c]csc1 + [CH2]c1ccccc1, 4.084
C-H: [CH2]Cc1cscc1Cc1ccccc1 + [H], 4.426
C-C: [CH2]C + [c]1cscc1Cc1ccccc1, 4.573
C-H: CCc1cscc1Cc1c[c]ccc1 + [H], 4.876
C-H: CCc1cscc1Cc1[c]cccc1 + [H], 4.878
C-H: CCc1cscc1Cc1cc[c]cc1 + [H], 4.895
C-H: CCc1[c]scc1Cc1ccccc1 + [H], 5.084
C-H: CCc1cs[c]c1Cc1ccccc1 + [H], 5.095

**C#CC(C)COC(C)=O**

C-C: C#C[CH]C + [CH2]OC(C)=O, 3.353
C-C: C#C[CH]COC(C)=O + [CH3], 3.439
C-H: C#C[C](C)COC(C)=O + [H], 3.813
C-O: C#CC([CH2])C + CC([O])=O, 3.902
C-C: C#CC(C)CO[C]=O + [CH3], 4.089
C-H: C#CC(C)COC([CH2])=O + [H], 4.272
C-O: C#CC(C)C[O] + C[C]=O, 4.301
C-H: C#CC(C)[CH]OC(C)=O + [H], 4.307
C-H: C#CC([CH2])COC(C)=O + [H], 4.457
C-C: [C]#C + C[CH]COC(C)=O, 5.362
C-H: [C]#CC(C)COC(C)=O + [H], 5.774